**Calculated reaction enthalpies from bond strengths (gas phase, 298.15 K, bond dissociation enthalpies in kJ/mol, machine-learned potential, ±2 kJ/mol)**

O=[N+]([O-])CCO + Cl → O=[N+]([O-])C(Cl)CO + [H][H]: ΔH 83.4 kJ/mol
  broken: C-H in O=[N+]([O-])CCO 413.6, Cl-H in Cl 431.1
  formed: C-Cl in O=[N+]([O-])C(Cl)CO 325.9, H-H in [H][H] 435.4

C#CC=C(C)CC + O → C#CC=C(O)CC + C: ΔH 4.3 kJ/mol
  broken: C-C in C#CC=C(C)CC 425.2, O-H in O 496.4
  formed: C-O in C#CC=C(O)CC 479.3, C-H in C 438.0

CC(CN)C1CC1 + ClCl → Cl + CC(C(N)Cl)C1CC1: ΔH -151.9 kJ/mol
  broken: H-C in CC(CN)C1CC1 387.5, Cl-Cl in ClCl 242.0
  formed: H-Cl in Cl 431.1, C-Cl in CC(C(N)Cl)C1CC1 350.3

CCC(C)CCC1CC1 + S → CS + CC(C)CCC1CC1: ΔH 16.2 kJ/mol
  broken: C-C in CCC(C)CCC1CC1 371.8, S-H in S 380.5
  formed: C-S in CS 311.1, C-H in CC(C)CCC1CC1 425.0